**Reaction enthalpies from bond strengths (calculated, isolated molecules, 298.15 K, bond dissociation enthalpies in kcal/mol, ±0.6 kcal/mol)**

C#CCCc1cccc(CO)c1 + ClCl -> C#CCCc1cc(CO)ccc1Cl + Cl
Broken: C-H in C#CCCc1cccc(CO)c1 112.7, Cl-Cl in ClCl 57.8
Formed: C-Cl in C#CCCc1cc(CO)ccc1Cl 97.7, H-Cl in Cl 103.0
ΔH = 170.5 - 200.7 = -30.2 kcal/mol